Calculated conformers of OCc1nc2ccc(-c3ccccc3)cc2[nH]1 (isolated molecules, atoms numbered as in the SMILES, hydrogens last, machine-learned potential, ±0.1 kcal/mol)

{"conformer": "1", "shape": "H18-O1-C2-C3 73°; O1-C2-C3-N4 -147°; C7-C8-C9-C10 42°", "delta_e_kcal_per_mol": 0.00}
{"conformer": "2", "shape": "H18-O1-C2-C3 71°; O1-C2-C3-N4 -145°; C7-C8-C9-C10 -39°", "delta_e_kcal_per_mol": 0.00}
{"conformer": "3", "shape": "H18-O1-C2-C3 -176°; O1-C2-C3-N4 -170°; C7-C8-C9-C10 141°", "delta_e_kcal_per_mol": 0.14}